Electron affinities of radicals (computed, gas phase, 298.15 K, from a machine-learned potential, ±3 kJ/mol)

radical: anion; electron affinity (kJ/mol)
c1cc2c(c(CNc3ccc4nncnc4c3)c1)CC[N]CCC2: c1cc2c(c(CNc3ccc4nncnc4c3)c1)CC[N-]CCC2; 125
c1cc2c(c(C[N]c3ccc4nncnc4c3)c1)CCNCCC2: c1cc2c(c(C[N-]c3ccc4nncnc4c3)c1)CCNCCC2; 285
[O]B(O)C1CCC1OCc1ncnc2cnncc12: [O-]B(O)C1CCC1OCc1ncnc2cnncc12; 327